Isomers of C14H12O2, computed (isolated molecules, 298.15 K, ±0.7 kcal/mol):

| isomer | enthalpy above the lowest of these (kcal/mol) |
| --- | --- |
| CC(=O)c1cc(O)cc(-c2ccccc2)c1 | 11.7 |
| CC(=O)Oc1cccc(-c2ccccc2)c1 | 8.7 |
| COC(=O)c1ccc(-c2ccccc2)cc1 | 8.2 |
| O=C(O)c1ccc(Cc2ccccc2)cc1 | 0.0 |